Isomers of C12H12ClNO3, computed (isolated molecules, 298.15 K, ±0.3 kcal/mol)

isomer	ΔH relative to the lowest isomer listed (kcal/mol)
C=C(CO/C=C/CCl)c1ccc([N+](=O)[O-])cc1	0.4
C=C(CO/C=C\CCl)c1ccc([N+](=O)[O-])cc1	0.0